## Computed tautomers (gas phase, 298.15 K, ±0.4 kcal/mol)

tautomer A: tautomer B; ΔH (A to B) (kcal/mol); ΔG (A to B) (kcal/mol)
- NCCC(=O)OCC=O: NCC=C(O)OCC=O; 22.2; 22.2
- NCCC(=O)OCC=O: NCCC(=O)OC=CO; 6.6; 6.2
- NCCC(=O)OCC=O: NCC=C(O)OC=CO; 29.2; 29.6